# Calculated conformers of CC(=O)N[C@]12CCCC[C@H]1[C@@H](B(O)O)CCN2 (gas phase, atoms numbered as in the SMILES, hydrogens last, ±0.4 kJ/mol)

conformer,shape,energy above the lowest (kJ/mol)
1,C1-C2-N4-C5 -178°; C2-N4-C5-C6 -71°; C10-C11-B12-O13 -42°; C11-B12-O13-H32 4°; C11-B12-O14-H33 178°; N4 on C5 equatorial; N17 on C5 axial; C11 on C10 equatorial; N4 on C5 axial; C6 on C5 equatorial; C9 on C10 axial; B12 on C11 equatorial; hydrogen bond N17-H···O3 2.24 Å,0.0
2,C1-C2-N4-C5 -180°; C2-N4-C5-C6 -71°; C10-C11-B12-O13 132°; C11-B12-O13-H32 179°; C11-B12-O14-H33 -179°; N4 on C5 equatorial; N17 on C5 axial; C11 on C10 equatorial; N4 on C5 axial; C6 on C5 equatorial; C9 on C10 axial; B12 on C11 equatorial; hydrogen bond N17-H···O3 2.23 Å,7.5
3,C1-C2-N4-C5 178°; C2-N4-C5-C6 -69°; C10-C11-B12-O13 -50°; C11-B12-O13-H32 180°; C11-B12-O14-H33 179°; N4 on C5 equatorial; N17 on C5 axial; C11 on C10 equatorial; N4 on C5 axial; C6 on C5 equatorial; C9 on C10 axial; B12 on C11 equatorial; hydrogen bond N17-H···O3 2.24 Å,8.2
4,C1-C2-N4-C5 178°; C2-N4-C5-C6 63°; C10-C11-B12-O13 -50°; C11-B12-O13-H32 -180°; C11-B12-O14-H33 179°; N4 on C5 equatorial; N17 on C5 axial; C11 on C10 equatorial; N4 on C5 axial; C6 on C5 equatorial; C9 on C10 axial; B12 on C11 equatorial,20.6
5,C1-C2-N4-C5 -15°; C2-N4-C5-C6 -68°; C10-C11-B12-O13 -56°; C11-B12-O13-H32 -1°; C11-B12-O14-H33 179°; N4 on C5 equatorial; N17 on C5 axial; C11 on C10 equatorial; N4 on C5 axial; C6 on C5 equatorial; C9 on C10 axial; B12 on C11 equatorial,28.1